A relaxed molecule: calculated positions (nm); atoms in no particular order

Positions:
H1 0.0640 -0.0783 -0.2437
H2 0.0287 0.1206 0.1919
H3 -0.0636 -0.1726 -0.1635
S4 -0.1483 0.2601 0.1071
H5 -0.1278 0.0898 0.2695
C6 0.1313 -0.2206 -0.1059
O7 0.0893 0.0885 -0.0511
C8 0.0201 -0.0101 -0.0467
C9 0.0322 -0.1225 -0.1495
H10 -0.0556 0.2749 0.0118
C11 -0.0779 0.1088 0.1748
N12 0.2093 -0.2980 -0.0700
S13 -0.1021 -0.0404 0.0757

SMILES: N#CCC(=O)SCS